**Conformers (computed, gas phase, atoms numbered as in the SMILES, hydrogens last, from a machine-learned potential, ±0.4 kJ/mol)**

C[Si](C)(c1nn[nH]c1CC(=O)c1nnco1)[C@@H](/C=N\C1CC1)NN:

conformer: shape, relative energy (kJ/mol)
1: C1-Si2-C4-N5 -127°; N7-C8-C9-C10 82°; C8-C9-C10-O11 106°; C9-C10-C12-N13 -1°; C1-Si2-C17-C18 -175°, 0.00
2: C1-Si2-C4-N5 44°; N7-C8-C9-C10 92°; C8-C9-C10-O11 111°; C9-C10-C12-N13 -5°; C1-Si2-C17-C18 67°; hydrogen bond N23-H···O11 2.28 Å, 0.03
3: C1-Si2-C4-N5 87°; N7-C8-C9-C10 -118°; C8-C9-C10-O11 15°; C9-C10-C12-N13 -6°; C1-Si2-C17-C18 -80°, 10.11
4: C1-Si2-C4-N5 96°; N7-C8-C9-C10 9°; C8-C9-C10-O11 -5°; C9-C10-C12-N13 -2°; C1-Si2-C17-C18 25°; hydrogen bond N7-H···O11 2.14 Å, 11.30
5: C1-Si2-C4-N5 115°; N7-C8-C9-C10 -81°; C8-C9-C10-O11 -106°; C9-C10-C12-N13 1°; C1-Si2-C17-C18 162°, 17.89

C[Si](C)(c1nn[nH]n1)[C@@H](CN)C(F)(F)F:

1: C1-Si2-C4-N5 69°; C1-Si2-C9-C10 42°; Si2-C9-C10-N11 48°; C9-C10-N11-H26 72°; Si2-C9-C12-F13 -71°, 0.00
2: C1-Si2-C4-N5 128°; C1-Si2-C9-C10 -36°; Si2-C9-C10-N11 -48°; C9-C10-N11-H26 -179°; Si2-C9-C12-F13 -54°, 0.07
3: C1-Si2-C4-N5 -52°; C1-Si2-C9-C10 -34°; Si2-C9-C10-N11 -50°; C9-C10-N11-H26 180°; Si2-C9-C12-F13 66°, 3.87
4: C1-Si2-C4-N5 -172°; C1-Si2-C9-C10 -152°; Si2-C9-C10-N11 -55°; C9-C10-N11-H26 94°; Si2-C9-C12-F13 64°; hydrogen bond N11-H···N5 2.24 Å, 4.36
5: C1-Si2-C4-N5 131°; C1-Si2-C9-C10 -47°; Si2-C9-C10-N11 -149°; C9-C10-N11-H26 -56°; Si2-C9-C12-F13 -55°, 5.62

C[Si](C)(c1onnc1CN)[C@@H](O)CS[C@@]1(C=O)CCCCO[C@@H]1Cl:

1: C1-Si2-C4-O5 105°; N7-C8-C9-N10 -159°; C8-C9-N10-H33 -172°; C1-Si2-C11-O12 45°; Si2-C11-O12-H36 38°; hydrogen bond O12-H···N10 1.87 Å, 0.00
2: C1-Si2-C4-O5 178°; N7-C8-C9-N10 -65°; C8-C9-N10-H33 -57°; C1-Si2-C11-O12 -69°; Si2-C11-O12-H36 173°, 18.19
3: C1-Si2-C4-O5 96°; N7-C8-C9-N10 93°; C8-C9-N10-H33 -179°; C1-Si2-C11-O12 159°; Si2-C11-O12-H36 -89°; hydrogen bond O12-H···N10 1.89 Å, 21.56
4: C1-Si2-C4-O5 -173°; N7-C8-C9-N10 96°; C8-C9-N10-H33 -177°; C1-Si2-C11-O12 -173°; Si2-C11-O12-H36 -56°, 23.84
5: C1-Si2-C4-O5 58°; N7-C8-C9-N10 86°; C8-C9-N10-H33 -55°; C1-Si2-C11-O12 -177°; Si2-C11-O12-H36 -165°; hydrogen bond O12-H···O17 2.10 Å, 24.23